Enthalpies of isomers (computed, isolated molecules, 298.15 K)

**C14H20O4 (±3 kJ/mol)**

isomer: enthalpy above the lowest of these (kJ/mol)
COc1ccc(COC(=O)OCC(C)(C)C)cc1: 0.0
OCCc1ccc(O)c(OC2(CO)CCCC2)c1: 51.5
COCC[C@@H](C)OC(=O)Cc1ccc(OC)cc1: 55.0
COCCC(=O)O[C@@H](C)Cc1ccc(OC)cc1: 58.3
COc1ccc(C(CCC(C)=O)(OC)OC)cc1: 111.5

**C12H9F3O2 (±3 kJ/mol)**

FC(F)(F)OCc1cccc(-c2ccco2)c1: 0.0
Cc1ccc(-c2ccc(OC(F)(F)F)o2)cc1: 0.3
C=C(C)C(=O)C(=O)c1ccc(C(F)(F)F)cc1: 18.4
FC(F)(F)Oc1ccc(Cc2ccccc2)o1: 21.4
O=C(C(=O)C1CC1)c1ccc(C(F)(F)F)cc1: 47.8

**C12H12N2O (±1 kJ/mol)**

C=CCC/C(=N\O)c1ccc(C#N)cc1: 0.0
C=CCC/C(=N/O)c1ccc(C#N)cc1: 6.4

**C9H17N5O (±1 kJ/mol)**

CO[C@@H](N[C@H]1CCCCN1)n1cncn1: 0.0
CO[C@@H](N[C@@H]1CCCCN1)n1cncn1: 9.1

**C11H12FNO (±3 kJ/mol)**

CCC[C@@](O)(C#N)c1ccc(F)cc1: 0.0
O=C(CF)Nc1cccc(C2CC2)c1: 12.9
CC(=O)C/C=N/Cc1ccc(F)cc1: 31.5
COc1ccc([C@@H](C#N)CCF)cc1: 36.0
CC(=O)C[C@@H]1CN1c1ccc(F)cc1: 81.6

**C3H6N2S (±0.7 kJ/mol)**

N/N=C/C=C\S: 0.0
N/N=C/C=C/S: 1.0
N/N=C\C=C\S: 8.4
N/N=C\C=C/S: 8.7